Calculated reaction enthalpies from bond strengths (gas phase, 298.15 K, bond dissociation enthalpies in kJ/mol, machine-learned potential, ±2 kJ/mol)

C=CCC#CC[N+](=O)[O-] + hydrogen bromide (Br) -> C=CCBr + C#CC[N+](=O)[O-]; broken C-C in C=CCC#CC[N+](=O)[O-] 473, Br-H in hydrogen bromide (Br) 365; formed C-Br in C=CCBr 235, C-H in C#CC[N+](=O)[O-] 562; ΔH 838 - 797 = 41 kJ/mol